# Molecules in contact, computed (gas phase, best geometry found, against the relaxed molecules far apart, from a machine-learned potential, ±0.4 kJ/mol)

pair: energy gained on contact (kJ/mol), closest contact
- [SiH3]C1=CC1 with C=O (formaldehyde): 11, H···O 2.37 Å
- CC(=O)/C=N/N with F (hydrogen fluoride): 44, O···H 1.67 Å
- C/N=C/CBr with COC (dimethyl ether): 18, H···O 2.27 Å
- [SiH3]CC1CC1 with N#Cc1ccccc1 (benzonitrile): 17, H···C 2.87 Å
- [SiH3]c1cnco1 with C1CCOC1 (tetrahydrofuran): 23, H···H 2.67 Å
- C=CCCl with Fc1ccccc1 (fluorobenzene): 16, H···F 2.61 Å
- C=CCCF with NC=O (formamide): 30, F···H 1.99 Å
- NC[C@@H](Br)CO with C=O (formaldehyde): 28, H···O 2.19 Å
- C/C=C/COC with CC(N)=O (acetamide): 28, O···H 1.99 Å
- CO[SiH2]CO with O=c1cc[nH]c(=O)[nH]1 (uracil): 38, O···H 1.83 Å
- C=CC=C=CC with C=C (ethylene): 10, H···H 2.68 Å
- C#CCN(C)C with Oc1ccccc1 (phenol): 17, H···O 2.74 Å